## Isomers of C11H10N4O4S (computed, isolated molecules, 298.15 K, ±0.04 eV)

isomer: enthalpy above the lowest of these (eV)
CS(=O)(=O)c1cnnnc1C(=O)Oc1ccccc1N: 1.978
COCC(=O)Nc1ccnnc1OC(=O)c1cncs1: 0.766
COC(=O)c1ccncc1S(=O)(=O)Nc1ccncn1: 0.000